Geometry, computed (gas phase, Å, at the energy minimum):

18
C6H7NO4
C 0.598 0.545 -0.361
H -0.300 -3.133 1.263
O -2.527 -1.995 1.256
H 2.855 1.618 -1.198
H 0.353 -2.144 -0.011
H 3.055 1.004 0.453
C -1.598 -1.777 0.503
H -2.709 -0.411 -0.665
H -1.283 -1.044 -1.504
N -0.438 -2.477 0.516
C 2.581 1.767 -0.158
C -1.663 -0.677 -0.550
O -1.919 2.520 0.856
H 2.867 2.757 0.177
C -0.844 0.530 -0.161
O 1.157 1.712 -0.005
C -1.410 1.598 0.390
O 1.226 -0.394 -0.802

Structure: COC(=O)C(=C=O)CC(N)=O